# Geometry, calculated (gas phase, Å, at the energy minimum)

16
C5H8O2S
C 1.0796 -0.3846 0.2913
C -1.0989 -0.7179 1.0361
H -1.1864 -0.4742 2.0987
H 1.1795 -1.7620 -1.4478
H 0.7239 1.6297 -0.4555
H 0.5356 1.4529 1.2977
C 1.5207 -0.7700 -1.1096
S -1.5634 0.1298 -1.4873
O 2.2209 -0.0586 -1.7860
C -1.0925 0.5644 0.2148
O 0.1525 -1.3478 0.7804
H 1.9722 -0.3913 0.9214
H -1.7777 1.3090 0.6107
H -1.1462 1.2627 -2.0631
C 0.3727 0.9694 0.3337
H -1.8925 -1.4115 0.7644
SMILES: O=C[C@H]1C[C@@H](S)CO1

39
C12H15ClFN5O4S
C 0.0929 -1.8811 -0.0594
H 0.6038 -5.0352 -0.4417
C 0.4241 -2.4618 -1.4291
O 0.4633 4.4917 1.1163
N -0.2488 -4.0060 -4.4469
O 2.0895 2.8278 1.3547
H 0.5266 0.6230 1.3969
H -0.7554 -6.1611 -0.5965
C -0.4978 -3.6500 -3.3749
S 0.5339 7.0252 1.8931
H -2.5402 -2.4645 0.0511
C -0.2364 -5.3345 -1.0705
O -2.0298 1.0343 -0.2185
H 0.1349 -5.6552 -2.0457
Cl 3.5918 6.4020 4.4678
C -2.2666 -1.6711 -0.6447
H -0.1406 -2.6893 0.6374
H -2.8752 -2.8176 -2.3720
C -0.8006 -3.1938 -1.9977
N -1.0656 -1.0121 -0.1537
H -0.8684 2.6472 0.2885
H 0.9435 -1.3398 0.3402
C 1.0438 5.3840 1.9042
H 2.4859 3.3464 2.0741
C 0.7715 3.1115 1.3463
N 1.6754 7.4421 3.0221
H 0.6945 -1.6593 -2.1173
H 1.0801 0.6633 -0.2766
H -1.8151 -1.4496 -2.7368
C 0.2767 0.9737 0.3914
H -3.0614 -0.9335 -0.6776
C -1.0431 0.3373 -0.0299
C 2.3306 6.3593 3.3201
O -1.1926 -4.2939 -1.2008
C -2.0089 -2.2549 -2.0274
N 0.1179 2.4134 0.3386
H 1.2752 -3.1391 -1.3673
F 0.2568 2.8568 2.6140
N 2.0340 5.1644 2.7286
SMILES: COC1(C#N)CCN(C(=O)CN[C@](O)(F)Oc2nc(Cl)ns2)CC1

31
C14H16O
C -1.9919 0.7392 0.6630
C 1.8252 2.7652 0.9353
H 3.0134 -0.4701 0.8135
C 0.4617 0.6911 0.6610
H 1.7945 2.9513 -0.1384
C -2.3204 -1.8836 -1.8239
C 0.4560 -0.3185 -0.2973
C -0.7755 -0.7687 -0.7461
H 0.9635 1.5265 3.2416
C -1.9996 -3.6567 -3.4988
H 1.7529 -0.0278 2.9739
H 0.9940 3.2988 1.3943
H -0.9246 -3.5910 -3.4190
H 2.7236 1.4399 3.1553
H -2.9143 1.1563 1.0422
H -3.8711 -2.9416 -2.8498
C -0.7717 1.2015 1.1227
C 1.7980 1.0364 2.7418
H 3.0323 0.7533 -0.4659
H -2.4167 -4.3754 -4.1871
C -2.9959 -1.0202 -1.0184
H 3.8892 1.0408 1.0466
H -0.7664 1.9859 1.8670
C 2.9909 0.6013 0.6130
C -2.7948 -2.8700 -2.7651
H -4.0667 -0.9343 -0.9542
H 1.3644 -0.7483 -0.6893
H 2.7529 3.1814 1.3310
C 1.7588 1.2616 1.2262
C -2.0002 -0.2755 -0.2996
O -0.9616 -1.7489 -1.6755
SMILES: C=Cc1cc2ccc(C(C)(C)C)cc2o1

17
C9H7N
H -1.4733 1.3152 2.9906
H 2.9499 -0.1104 -0.6634
H -1.2689 -0.6651 -1.1930
C 1.6352 0.5597 0.9060
C -0.6173 0.2670 0.6341
C 1.9296 -0.0173 -0.3237
C 1.1034 -1.0736 -2.3854
C 1.2958 -1.5779 -3.4645
N 0.4037 0.7060 1.3876
H 1.4670 -2.0210 -4.4140
H -3.2866 1.0457 2.6852
C -0.4230 -0.3240 -0.6134
C 0.8719 -0.4728 -1.1087
C -1.9810 0.4215 1.1595
H 2.4363 0.9238 1.5364
C -2.2648 0.9587 2.3479
H -2.7779 0.0645 0.5187
SMILES: C#Cc1ccnc(C=C)c1

30
C11H16O2Si
H -3.2562 -1.6940 4.1689
C -0.3118 -0.4361 0.4432
H 0.7250 2.3641 -2.9028
H 0.3646 -0.2520 1.2663
C -0.8978 -0.3334 -1.8815
O -1.8637 -1.4662 1.9877
H -2.3809 -0.4086 5.0385
C -2.1160 -0.9424 -1.6114
H -1.5504 -1.9016 4.5318
C 0.0272 -0.0685 -0.8612
C 2.5966 -0.2658 -2.4882
H 2.8752 -0.0191 0.7669
C -2.3093 -1.1679 4.2687
H 2.8000 -1.2617 -2.0931
H -2.8152 -1.1407 -2.4115
H 2.1148 1.5471 1.0642
H -3.3844 -1.7722 -0.0676
O -1.7735 0.6492 2.7832
C 1.3062 2.4519 -1.9836
H 3.5508 0.1986 -2.7428
H 3.5960 1.4498 0.1155
C -1.5353 -1.0364 0.7025
Si 1.6589 0.7715 -1.2497
H -0.6649 -0.0600 -2.9037
H 0.7350 3.0666 -1.2873
C -1.9532 -0.5213 2.9654
C 2.6479 0.9508 0.3225
C -2.4442 -1.2970 -0.3065
H 2.2308 2.9797 -2.2226
H 2.0278 -0.3842 -3.4117
SMILES: CC(=O)Oc1cccc([Si](C)(C)C)c1